Reaction enthalpies from bond strengths, computed (isolated molecules, 298.15 K, bond dissociation enthalpies in kJ/mol, ±2 kJ/mol)

CS(=O)(=O)c1cc(CN)no1 + CCl → C + CS(=O)(=O)c1cc(C(N)Cl)no1
Broken: H-C in CS(=O)(=O)c1cc(CN)no1 346.4, C-Cl in CCl 349.7
Formed: H-C in C 438.0, C-Cl in CS(=O)(=O)c1cc(C(N)Cl)no1 287.6
ΔH = 696.1 - 725.6 = -29.5 kJ/mol

CS(=O)(=O)c1cc([N+](=O)[O-])on1 + CCl → C + O=[N+]([O-])c1cc(S(=O)(=O)CCl)no1
Broken: H-C in CS(=O)(=O)c1cc([N+](=O)[O-])on1 441.3, C-Cl in CCl 349.7
Formed: H-C in C 438.0, C-Cl in O=[N+]([O-])c1cc(S(=O)(=O)CCl)no1 342.3
ΔH = 791.0 - 780.3 = 10.7 kJ/mol